# Acidities, calculated (gas phase, 298.15 K, from a machine-learned potential, ±0.5 kcal/mol)

## CC(C)CC(=N)N

ion formed: atom; deprotonation enthalpy (kcal/mol)
CC(C)CC(=N)[NH-]: N; 363.6

## COC(=O)C(O)C(=O)O

COC(=O)C(O)C(=O)[O-]: O; 328.1
COC(=O)[C-](O)C(=O)O: C; 335.7